# Computed tautomeric equilibria (isolated molecules, 298.15 K, from a machine-learned potential, ±0.4 kcal/mol)

tautomer A,tautomer B,ΔH (A to B) (kcal/mol),ΔG (A to B) (kcal/mol),B at equilibrium (%)
NCSCC(N)=O,N=C(O)CSCN,12.0,12.1,<1
NCSCC(N)=O,NCSC=C(N)O,16.3,16.6,<1
NCSCC=O,NCSC=CO,3.8,4.7,<1
NCSC[N+](=O)[O-],NCSC=[N+]([O-])O,10.3,10.5,<1
Nc1ccc(CSCC(=O)O)cc1,Nc1ccc(CSC=C(O)O)cc1,20.0,19.9,<1
O=C(O)CCSCBr,OC(O)=CCSCBr,21.7,21.8,<1
O=C(O)CCSCCCO,OCCCSCC=C(O)O,22.0,22.0,<1
O=C(O)CCSCc1cccs1,OC(O)=CCSCc1cccs1,22.1,22.2,<1
O=C(O)CSCC(=O)O,O=C(O)CSC=C(O)O,15.9,16.6,<1
O=C(O)CSCC(=O)O,OC(O)=CSC=C(O)O,38.8,39.1,<1